Proton affinities, calculated (isolated molecules, 298.15 K, machine-learned potential, ±0.02 eV)

**CC(N)(C#N)Cc1ccccc1**

ion formed                atom  proton affinity (eV)
CC([NH3+])(C#N)Cc1ccccc1  N     9.142
CC(N)(C#[NH+])Cc1ccccc1   N     8.487

**CC(N)(C#N)Cc1ccncc1**

ion formed                atom  proton affinity (eV)
CC(N)(C#N)Cc1cc[nH+]cc1   N     9.782
CC([NH3+])(C#N)Cc1ccncc1  N     8.917
CC(N)(C#[NH+])Cc1ccncc1   N     8.314